Relaxed molecules, calculated positions (Å). Atoms in the order of the SMILES, hydrogens last

# CC#CNC(=O)NCC(=O)O

Bonds of each atom but hydrogen, with their lengths:
C1: C2 1.460, H12 1.088, H13 1.089, H14 1.088
C2: C1 1.460, C3 1.206
C3: C2 1.206, N4 1.348
N4: C3 1.348, C5 1.390, H15 1.004
C5: N4 1.390, O6 1.216, N7 1.352
O6: C5 1.216
N7: C5 1.352, C8 1.434, H16 1.007
C8: N7 1.434, C9 1.502, H17 1.090, H18 1.091
C9: C8 1.502, O10 1.204, O11 1.341
O10: C9 1.204
O11: C9 1.341, H19 0.965

Double bonds: C5=O6, C9=O10
Triple bond: C2#C3

atom  x (Å)   y (Å)   z (Å)
C1    3.019   -1.916  0.957
C2    1.597   -1.974  0.630
C3    0.424   -2.041  0.358
N4    -0.887  -2.042  0.044
C5    -1.628  -0.906  -0.259
O6    -2.813  -0.979  -0.524
N7    -0.928  0.250   -0.233
C8    -1.587  1.485   -0.544
C9    -0.582  2.600   -0.485
O10   0.586   2.465   -0.228
O11   -1.150  3.784   -0.757
H12   3.462   -2.906  0.876
H13   3.545   -1.257  0.268
H14   3.178   -1.552  1.970
H15   -1.412  -2.898  0.037
H16   0.058   0.269   -0.027
H17   -2.035  1.467   -1.538
H18   -2.395  1.703   0.156
H19   -0.451  4.447   -0.701

# CC(=O)C(=O)CB(O)O

Bonds of each atom but hydrogen, with their lengths:
C1: C2 1.493, H10 1.089, H11 1.085, H12 1.089
C2: C1 1.493, O3 1.216, C4 1.540
O3: C2 1.216
C4: C2 1.540, O5 1.211, C6 1.494
O5: C4 1.211
C6: C4 1.494, B7 1.595, H13 1.093, H14 1.087
B7: C6 1.595, O8 1.353, O9 1.360
O8: B7 1.353, H15 0.966
O9: B7 1.360, H16 0.960

Double bonds: C2=O3, C4=O5

atom  x (Å)   y (Å)   z (Å)
C1    -1.127  1.140   -2.215
C2    -0.548  0.873   -0.865
O3    -0.786  1.552   0.115
C4    0.368   -0.359  -0.739
O5    0.312   -1.192  -1.616
C6    1.250   -0.453  0.463
B7    0.491   -0.860  1.806
O8    -0.530  -0.139  2.325
O9    0.929   -1.974  2.451
H10   -1.750  0.296   -2.508
H11   -1.708  2.056   -2.189
H12   -0.330  1.207   -2.954
H13   1.697   0.528   0.641
H14   2.031   -1.178  0.249
H15   -0.731  0.632   1.778
H16   0.434   -2.129  3.259

# C=C(C)CC(=S)C(=O)OC

Bonds of each atom but hydrogen, with their lengths:
C1: C2 1.334, H11 1.081, H12 1.081
C2: C1 1.334, C3 1.498, C4 1.513
C3: C2 1.498, H13 1.091, H14 1.088, H15 1.091
C4: C2 1.513, C5 1.503, H16 1.089, H17 1.090
C5: C4 1.503, S6 1.617, C7 1.509
S6: C5 1.617
C7: C5 1.509, O8 1.206, O9 1.328
O8: C7 1.206
O9: C7 1.328, C10 1.434
C10: O9 1.434, H18 1.086, H19 1.086, H20 1.084

Double bonds: C1=C2, C5=S6, C7=O8

atom  x (Å)   y (Å)   z (Å)
C1    0.493   -0.096  -2.123
C2    0.705   -0.961  -1.130
C3    0.077   -2.320  -1.082
C4    1.583   -0.595  0.047
C5    0.720   -0.257  1.230
S6    0.576   -1.149  2.571
C7    -0.002  1.060   1.088
O8    0.551   2.049   0.675
O9    -1.273  1.004   1.469
C10   -1.971  2.252   1.365
H11   0.956   0.881   -2.124
H12   -0.149  -0.350  -2.955
H13   -0.524  -2.441  -0.179
H14   -0.560  -2.489  -1.948
H15   0.844   -3.095  -1.058
H16   2.236   -1.423  0.317
H17   2.180   0.284   -0.197
H18   -1.514  2.989   2.019
H19   -1.944  2.614   0.341
H20   -2.988  2.040   1.674

# C#CCCSSCC(C)=O

Bonds of each atom but hydrogen, with their lengths:
C1: C2 1.205, H11 1.060
C2: C1 1.205, C3 1.461
C3: C2 1.461, C4 1.525, H12 1.090, H13 1.092
C4: C3 1.525, S5 1.814, H14 1.091, H15 1.087
S5: C4 1.814, S6 2.031
S6: S5 2.031, C7 1.823
C7: S6 1.823, C8 1.512, H16 1.093, H17 1.087
C8: C7 1.512, C9 1.506, O10 1.211
C9: C8 1.506, H18 1.092, H19 1.085, H20 1.089
O10: C8 1.211

Double bond: C8=O10
Triple bond: C1#C2

atom  x (Å)   y (Å)   z (Å)
C1    1.032   3.582   -1.057
C2    0.869   2.442   -1.412
C3    0.699   1.043   -1.799
C4    1.455   0.116   -0.853
S5    1.244   -1.640  -1.258
S6    -0.744  -1.962  -0.994
C7    -0.870  -2.403  0.770
C8    -0.552  -1.218  1.653
C9    -1.574  -0.114  1.713
O10   0.492   -1.173  2.265
H11   1.171   4.589   -0.755
H12   1.051   0.892   -2.820
H13   -0.362  0.786   -1.784
H14   2.531   0.278   -0.934
H15   1.173   0.288   0.183
H16   -1.909  -2.718  0.893
H17   -0.193  -3.225  0.989
H18   -2.437  -0.461  2.285
H19   -1.147  0.757   2.200
H20   -1.925  0.142   0.714

# O=CN(CO)CC(=O)O

Bonds of each atom but hydrogen, with their lengths:
O1: C2 1.212
C2: O1 1.212, N3 1.366, H10 1.098
N3: C2 1.366, C4 1.448, C6 1.436
C4: N3 1.448, O5 1.399, H11 1.093, H12 1.088
O5: C4 1.399, H13 0.966
C6: N3 1.436, C7 1.512, H14 1.091, H15 1.088
C7: C6 1.512, O8 1.205, O9 1.337
O8: C7 1.205
O9: C7 1.337, H16 0.965

Double bonds: O1=C2, C7=O8

atom  x (Å)   y (Å)   z (Å)
O1    -2.193  0.618   1.333
C2    -1.446  1.179   0.561
N3    -0.595  0.539   -0.295
C4    0.389   1.306   -1.029
O5    1.462   1.746   -0.247
C6    -0.542  -0.896  -0.257
C7    0.600   -1.443  0.570
O8    1.554   -0.818  0.959
O9    0.447   -2.753  0.791
H10   -1.393  2.271   0.462
H11   0.720   0.684   -1.864
H12   -0.087  2.200   -1.426
H13   1.778   0.981   0.251
H14   -0.436  -1.301  -1.264
H15   -1.476  -1.266  0.160
H16   1.217   -3.048  1.293

# COC(=O)[C@@H](C=O)CN(C)C

Bonds of each atom but hydrogen, with their lengths:
C1: O2 1.434, H12 1.086, H13 1.086, H14 1.084
O2: C1 1.434, C3 1.337
C3: O2 1.337, O4 1.206, C5 1.511
O4: C3 1.206
C5: C3 1.511, C6 1.521, C8 1.528, H15 1.086
C6: C5 1.521, O7 1.204, H16 1.102
O7: C6 1.204
C8: C5 1.528, N9 1.451, H17 1.090, H18 1.103
N9: C8 1.451, C10 1.452, C11 1.454
C10: N9 1.452, H19 1.088, H20 1.090, H21 1.100
C11: N9 1.454, H22 1.089, H23 1.088, H24 1.102

Double bonds: C3=O4, C6=O7

C5 [C@@H]: H15, C6, C8 clockwise seen from C3

atom  x (Å)   y (Å)   z (Å)
C1    0.612   1.975   3.540
O2    0.164   1.794   2.190
C3    0.673   0.720   1.578
O4    1.433   -0.057  2.101
C5    0.212   0.620   0.143
C6    1.391   0.955   -0.758
O7    1.420   1.922   -1.475
C8    -0.224  -0.812  -0.164
N9    -0.312  -1.034  -1.595
C10   -0.519  -2.445  -1.866
C11   -1.371  -0.244  -2.202
H12   1.692   2.088   3.565
H13   0.326   1.122   4.148
H14   0.122   2.877   3.887
H15   -0.571  1.350   -0.037
H16   2.234   0.247   -0.699
H17   0.528   -1.489  0.242
H18   -1.176  -1.026  0.350
H19   0.299   -3.024  -1.442
H20   -0.536  -2.609  -2.943
H21   -1.465  -2.817  -1.445
H22   -1.428  -0.481  -3.263
H23   -1.156  0.819   -2.110
H24   -2.353  -0.450  -1.747